**Conformers (computed, isolated molecules, atoms numbered as in the SMILES, hydrogens last, from a machine-learned potential, ±0.4 kJ/mol)**

CC(=O)Cc1ncccc1C(C)=O

conformer,shape,energy above the lowest (kJ/mol)
1,C1-C2-C4-C5 -165°; C2-C4-C5-N6 -118°; C9-C10-C11-C12 12°,0.00
2,C1-C2-C4-C5 -166°; C2-C4-C5-N6 -121°; C9-C10-C11-C12 22°,0.02
3,C1-C2-C4-C5 -166°; C2-C4-C5-N6 116°; C9-C10-C11-C12 -42°,0.11
4,C1-C2-C4-C5 15°; C2-C4-C5-N6 -100°; C9-C10-C11-C12 -23°,8.80

CC(=O)Cc1ncccc1C1CCC1

conformer,shape,energy above the lowest (kJ/mol)
1,C1-C2-C4-C5 80°; C2-C4-C5-N6 -91°; C9-C10-C11-C12 -1°,0.00
2,C1-C2-C4-C5 59°; C2-C4-C5-N6 -103°; C9-C10-C11-C12 -12°,1.21
3,C1-C2-C4-C5 -60°; C2-C4-C5-N6 106°; C9-C10-C11-C12 -65°,1.52
4,C1-C2-C4-C5 76°; C2-C4-C5-N6 -79°; C9-C10-C11-C12 0°,2.96

CC(=O)Nc1cccnc1 (3-acetamidopyridine)

conformer,shape,energy above the lowest (kJ/mol)
1,C1-C2-N4-C5 177°; C2-N4-C5-C6 3°,0.00
2,C1-C2-N4-C5 177°; C2-N4-C5-C6 -177°,6.02
3,C1-C2-N4-C5 -1°; C2-N4-C5-C6 0°,17.94
4,C1-C2-N4-C5 0°; C2-N4-C5-C6 180°,19.71

18
CC(=O)Nc1cccnc1 conformer 1, 0.00 kJ/mol
C 2.116 1.046 -2.290
C 0.804 0.622 -1.676
O -0.249 0.684 -2.279
N 0.910 0.195 -0.377
C -0.118 -0.200 0.490
C -1.464 -0.275 0.139
C -2.361 -0.686 1.118
C -1.902 -1.004 2.387
N -0.612 -0.936 2.731
C 0.245 -0.542 1.797
H 2.040 0.944 -3.368
H 2.296 2.094 -2.054
H 2.957 0.460 -1.923
H 1.834 0.188 0.017
H -1.782 -0.019 -0.856
H -3.415 -0.755 0.890
H -2.587 -1.325 3.161
H 1.288 -0.490 2.093

18
CC(=O)Nc1cccnc1 conformer 2, 6.02 kJ/mol
C -2.529 1.298 -1.688
C -1.879 0.494 -0.588
O -2.517 -0.018 0.308
N -0.511 0.423 -0.685
C 0.396 -0.186 0.196
C 1.754 -0.075 -0.093
C 2.674 -0.667 0.755
C 2.204 -1.353 1.868
N 0.909 -1.468 2.157
C 0.019 -0.899 1.340
H -3.536 0.923 -1.837
H -2.594 2.339 -1.373
H -1.977 1.253 -2.625
H -0.098 0.892 -1.472
H 2.082 0.471 -0.969
H 3.734 -0.597 0.559
H 2.892 -1.828 2.555
H -1.023 -1.004 1.594

18
CC(=O)Nc1cccnc1 conformer 3, 17.94 kJ/mol
C 1.787 0.005 1.896
C 1.679 1.228 1.031
O 2.398 2.194 1.195
N 0.742 1.270 0.020
C -0.223 0.382 -0.466
C -0.503 -0.896 0.009
C -1.508 -1.627 -0.615
C -2.202 -1.078 -1.680
N -1.945 0.148 -2.148
C -0.987 0.842 -1.552
H 2.041 -0.871 1.300
H 0.851 -0.190 2.417
H 2.573 0.190 2.619
H 0.792 2.151 -0.470
H 0.030 -1.331 0.835
H -1.745 -2.622 -0.267
H -2.987 -1.629 -2.178
H -0.795 1.834 -1.947

18
CC(=O)Nc1cccnc1 conformer 4, 19.71 kJ/mol
C 0.864 -2.501 -0.648
C 1.829 -1.443 -0.195
O 3.021 -1.662 -0.097
N 1.369 -0.181 0.124
C 0.115 0.441 0.147
C 0.088 1.779 0.550
C -1.116 2.455 0.598
C -2.276 1.778 0.241
N -2.273 0.505 -0.145
C -1.108 -0.146 -0.191
H 1.440 -3.397 -0.850
H 0.125 -2.709 0.124
H 0.341 -2.192 -1.551
H 2.138 0.406 0.410
H 1.011 2.277 0.820
H -1.156 3.490 0.907
H -3.238 2.271 0.265
H -1.173 -1.172 -0.509

CC(=O)Nc1cccnc1-c1ccc(N)cc1

conformer,shape,energy above the lowest (kJ/mol)
1,C1-C2-N4-C5 176°; C2-N4-C5-C6 -11°; N9-C10-C11-C12 131°; C13-C14-N15-H27 -157°,0.00
2,C1-C2-N4-C5 -178°; C2-N4-C5-C6 -12°; N9-C10-C11-C12 131°; C13-C14-N15-H27 -157°,0.23
3,C1-C2-N4-C5 10°; C2-N4-C5-C6 -58°; N9-C10-C11-C12 -37°; C13-C14-N15-H27 27°,13.72
4,C1-C2-N4-C5 -4°; C2-N4-C5-C6 120°; N9-C10-C11-C12 143°; C13-C14-N15-H27 26°,14.54

CC(=O)Nc1cccnc1-c1ccncc1

conformer,shape,energy above the lowest (kJ/mol)
1,C1-C2-N4-C5 -178°; C2-N4-C5-C6 -10°; N9-C10-C11-C12 -46°,0.00
2,C1-C2-N4-C5 -10°; C2-N4-C5-C6 57°; N9-C10-C11-C12 39°,14.29
3,C1-C2-N4-C5 -175°; C2-N4-C5-C6 119°; N9-C10-C11-C12 -45°,15.21
4,C1-C2-N4-C5 -1°; C2-N4-C5-C6 120°; N9-C10-C11-C12 142°,15.29
5,C1-C2-N4-C5 2°; C2-N4-C5-C6 -44°; N9-C10-C11-C12 -127°,20.16

CC(=O)Nc1cccnc1C#N

conformer,shape,energy above the lowest (kJ/mol)
1,C1-C2-N4-C5 -178°; C2-N4-C5-C6 -1°,0.00
2,C1-C2-N4-C5 -1°; C2-N4-C5-C6 -38°,24.11
3,C1-C2-N4-C5 178°; C2-N4-C5-C6 -118°,25.64

19
CC(=O)Nc1cccnc1C#N conformer 1, 0.00 kJ/mol
C 2.173 -2.359 -0.710
C 0.791 -1.787 -0.518
O -0.220 -2.448 -0.619
N 0.794 -0.448 -0.190
C -0.302 0.361 0.094
C -1.633 -0.064 0.064
C -2.621 0.857 0.368
C -2.278 2.167 0.694
N -1.020 2.593 0.727
C -0.069 1.705 0.433
C 1.295 2.166 0.469
N 2.427 2.412 0.463
H 2.838 -1.658 -1.209
H 2.597 -2.601 0.264
H 2.091 -3.271 -1.292
H 1.696 -0.001 -0.135
H -1.862 -1.084 -0.192
H -3.659 0.561 0.354
H -3.036 2.898 0.936

19
CC(=O)Nc1cccnc1C#N conformer 2, 24.11 kJ/mol
C -0.188 -1.400 -2.187
C -0.647 0.034 -2.202
O -1.057 0.568 -3.208
N -0.572 0.777 -1.033
C -0.140 0.416 0.240
C -0.381 -0.829 0.822
C 0.076 -1.071 2.106
C 0.737 -0.061 2.799
N 0.948 1.146 2.283
C 0.524 1.364 1.037
C 0.751 2.679 0.493
N 0.881 3.712 -0.014
H -1.006 -2.050 -1.877
H 0.079 -1.657 -3.206
H 0.658 -1.562 -1.524
H -0.724 1.762 -1.202
H -0.939 -1.583 0.290
H -0.099 -2.027 2.577
H 1.098 -0.219 3.805

19
CC(=O)Nc1cccnc1C#N conformer 3, 25.64 kJ/mol
C -3.223 -0.472 0.096
C -1.823 -0.234 -0.401
O -1.556 -0.052 -1.567
N -0.846 -0.237 0.577
C 0.517 -0.068 0.269
C 1.451 -1.056 0.551
C 2.780 -0.834 0.223
C 3.124 0.362 -0.397
N 2.247 1.328 -0.665
C 0.975 1.114 -0.324
C 0.056 2.204 -0.542
N -0.691 3.081 -0.652
H -3.575 -1.422 -0.300
H -3.296 -0.484 1.181
H -3.860 0.314 -0.299
H -1.093 -0.543 1.501
H 1.131 -1.983 1.005
H 3.535 -1.578 0.427
H 4.148 0.560 -0.683